Calculated acidities (gas phase, 298.15 K, machine-learned potential, ±0.03 eV)

**COC(=O)c1ccc2c(C(N)=O)c[nH]c2c1**

| ion formed | atom | deprotonation enthalpy (eV) |
| --- | --- | --- |
| COC(=O)c1ccc2c(C(N)=O)c[n-]c2c1 | N | 14.385 |
| COC(=O)c1ccc2c(C([NH-])=O)c[nH]c2c1 | N | 15.272 |

**COC(=O)c1ccc2c(C3CC3)c[nH]c2c1**

| ion formed | atom | deprotonation enthalpy (eV) |
| --- | --- | --- |
| COC(=O)c1ccc2c(C3CC3)c[n-]c2c1 | N | 14.829 |

**COC(=O)c1ccc2c(C=O)c[nH]c2c1**

| ion formed | atom | deprotonation enthalpy (eV) |
| --- | --- | --- |
| COC(=O)c1ccc2c(C=O)c[n-]c2c1 | N | 14.255 |

**COC(=O)c1ccc2c(CN)c[nH]c2c1**

| ion formed | atom | deprotonation enthalpy (eV) |
| --- | --- | --- |
| COC(=O)c1ccc2c(CN)c[n-]c2c1 | N | 14.734 |
| COC(=O)c1ccc2c(C[NH-])c[nH]c2c1 | N | 16.874 |

**COC(=O)c1ccc2c(N(C)C)c[nH]c2c1**

| ion formed | atom | deprotonation enthalpy (eV) |
| --- | --- | --- |
| COC(=O)c1ccc2c(N(C)C)c[n-]c2c1 | N | 14.860 |

**COC(=O)c1ccc2c(NC(C)=O)c[nH]c2c1**

| ion formed | atom | deprotonation enthalpy (eV) |
| --- | --- | --- |
| COC(=O)c1ccc2c(NC(C)=O)c[n-]c2c1 | N | 14.509 |
| COC(=O)c1ccc2c([N-]C(C)=O)c[nH]c2c1 | N | 14.956 |
| [CH2-]C(=O)Nc1c[nH]c2cc(C(=O)OC)ccc12 | C | 15.939 |

**COC(=O)c1ccc2c(O)c[nH]c2c1**

| ion formed | atom | deprotonation enthalpy (eV) |
| --- | --- | --- |
| COC(=O)c1ccc2c([O-])c[nH]c2c1 | O | 15.043 |

**COC(=O)c1ccc2c(OC(C)=O)c[nH]c2c1**

| ion formed | atom | deprotonation enthalpy (eV) |
| --- | --- | --- |
| COC(=O)c1ccc2c(OC(C)=O)c[n-]c2c1 | N | 14.597 |
| [CH2-]C(=O)Oc1c[nH]c2cc(C(=O)OC)ccc12 | C | 15.630 |